# Bonds broken and formed, calculated (isolated molecules, 298.15 K, bond dissociation enthalpies in kJ/mol, from a machine-learned potential, ±2 kJ/mol)

CSc1cccc(C=CCS)c1 + S -> SCC=Cc1cccc(S)c1 + CS; broken C-S in CSc1cccc(C=CCS)c1 360.9, S-H in S 380.5; formed C-S in SCC=Cc1cccc(S)c1 366.7, S-H in CS 360.3; ΔH 741.4 - 727.0 = 14.4 kJ/mol